Conformers, computed (gas phase, atoms numbered as in the SMILES, hydrogens last, machine-learned potential, ±0.1 kcal/mol)

CC(C)/C=C/C=C\c1ccccc1:

{"conformer": "1", "shape": "C1-C2-C4-C5 -116°; C4-C5-C6-C7 178°; C6-C7-C8-C9 141°", "relative_energy_kcal_per_mol": 0.00}
{"conformer": "2", "shape": "C1-C2-C4-C5 -2°; C4-C5-C6-C7 175°; C6-C7-C8-C9 142°", "relative_energy_kcal_per_mol": 0.14}
{"conformer": "3", "shape": "C1-C2-C4-C5 -2°; C4-C5-C6-C7 -175°; C6-C7-C8-C9 40°", "relative_energy_kcal_per_mol": 0.14}

CC(C)/C=C\C=C/c1ccccc1:

{"conformer": "1", "shape": "C1-C2-C4-C5 -129°; C4-C5-C6-C7 173°; C6-C7-C8-C9 141°", "relative_energy_kcal_per_mol": 0.00}
{"conformer": "2", "shape": "C1-C2-C4-C5 115°; C4-C5-C6-C7 59°; C6-C7-C8-C9 45°", "relative_energy_kcal_per_mol": 2.04}
{"conformer": "3", "shape": "C1-C2-C4-C5 -57°; C4-C5-C6-C7 170°; C6-C7-C8-C9 144°", "relative_energy_kcal_per_mol": 2.97}

CC(C)/C=C\C=C\c1ccccc1:

{"conformer": "1", "shape": "C1-C2-C4-C5 115°; C4-C5-C6-C7 -180°; C6-C7-C8-C9 -175°", "relative_energy_kcal_per_mol": 0.00}
{"conformer": "2", "shape": "C1-C2-C4-C5 64°; C4-C5-C6-C7 179°; C6-C7-C8-C9 -2°", "relative_energy_kcal_per_mol": 2.86}
{"conformer": "3", "shape": "C1-C2-C4-C5 107°; C4-C5-C6-C7 -40°; C6-C7-C8-C9 164°", "relative_energy_kcal_per_mol": 3.14}
{"conformer": "4", "shape": "C1-C2-C4-C5 132°; C4-C5-C6-C7 38°; C6-C7-C8-C9 -167°", "relative_energy_kcal_per_mol": 3.14}
{"conformer": "5", "shape": "C1-C2-C4-C5 -10°; C4-C5-C6-C7 -179°; C6-C7-C8-C9 3°", "relative_energy_kcal_per_mol": 3.27}

CC(C)/C=C/C=C\c1ccco1:

{"conformer": "1", "shape": "C1-C2-C4-C5 119°; C4-C5-C6-C7 180°; C6-C7-C8-C9 -180°", "relative_energy_kcal_per_mol": 0.00}
{"conformer": "2", "shape": "C1-C2-C4-C5 4°; C4-C5-C6-C7 -179°; C6-C7-C8-C9 -180°", "relative_energy_kcal_per_mol": 0.19}
{"conformer": "3", "shape": "C1-C2-C4-C5 -118°; C4-C5-C6-C7 174°; C6-C7-C8-C9 -24°", "relative_energy_kcal_per_mol": 0.97}
{"conformer": "4", "shape": "C1-C2-C4-C5 -3°; C4-C5-C6-C7 -174°; C6-C7-C8-C9 23°", "relative_energy_kcal_per_mol": 1.12}
{"conformer": "5", "shape": "C1-C2-C4-C5 -121°; C4-C5-C6-C7 44°; C6-C7-C8-C9 -177°", "relative_energy_kcal_per_mol": 5.01}

CC(C)/C=C\C=C/c1ccco1:

{"conformer": "1", "shape": "C1-C2-C4-C5 -120°; C4-C5-C6-C7 180°; C6-C7-C8-C9 180°", "relative_energy_kcal_per_mol": 0.00}
{"conformer": "2", "shape": "C1-C2-C4-C5 -126°; C4-C5-C6-C7 170°; C6-C7-C8-C9 -23°", "relative_energy_kcal_per_mol": 0.67}
{"conformer": "3", "shape": "C1-C2-C4-C5 64°; C4-C5-C6-C7 180°; C6-C7-C8-C9 180°", "relative_energy_kcal_per_mol": 3.13}
{"conformer": "4", "shape": "C1-C2-C4-C5 70°; C4-C5-C6-C7 169°; C6-C7-C8-C9 -24°", "relative_energy_kcal_per_mol": 3.68}

CC(C)/C=C/C=C\c1cccs1:

{"conformer": "1", "shape": "C1-C2-C4-C5 121°; C4-C5-C6-C7 175°; C6-C7-C8-C9 -35°", "relative_energy_kcal_per_mol": 0.00}
{"conformer": "2", "shape": "C1-C2-C4-C5 124°; C4-C5-C6-C7 175°; C6-C7-C8-C9 -34°", "relative_energy_kcal_per_mol": 0.16}
{"conformer": "3", "shape": "C1-C2-C4-C5 -5°; C4-C5-C6-C7 -177°; C6-C7-C8-C9 37°", "relative_energy_kcal_per_mol": 0.22}
{"conformer": "4", "shape": "C1-C2-C4-C5 120°; C4-C5-C6-C7 47°; C6-C7-C8-C9 30°", "relative_energy_kcal_per_mol": 4.29}